One bond to hydrogen stretched or pressed, calculated positions (Å) and forces (kcal/mol/Å, ±0.2). Atoms in the order of the SMILES, hydrogens last

molecule                   bond    relaxed length (Å)  length (Å)  force on H, away from its neighbour (kcal/mol/Å)  energy above the relaxed shape (kcal/mol)
C[S@@](=O)[C@@H](C=O)CC=O  C1–H11  1.087               1.303       -93.3                                             12.3

# C[S@@](=O)[C@@H](C=O)CC=O

{"atoms": ["C", "S", "O", "C", "C", "O", "C", "C", "O", "H", "H", "H", "H", "H", "H", "H", "H"],
 "positions": [[-0.681, 0.376, -2.006], [0.996, 0.267, -1.38], [1.415, 1.65, -1.056], [0.605, -0.539, 0.217], [1.926, -0.987, 0.809], [2.225, -0.84, 1.965], [-0.195, 0.348, 1.143], [-1.655, 0.005, 1.2], [-2.173, -0.882, 0.564], [-1.261, 1.029, -1.359], [-0.584, 0.905, -3.193], [-1.126, -0.615, -2.059], [0.047, -1.444, -0.051], [2.609, -1.488, 0.102], [-0.082, 1.401, 0.862], [0.208, 0.276, 2.158], [-2.256, 0.625, 1.884]],
 "forces": [[8.1, 32.6, -74.4], [0.7, 3.2, -4.0], [-0.1, -1.5, 0.3], [-1.0, 0.4, 0.6], [0.1, -0.2, -0.5], [0.0, 0.2, 0.3], [-0.5, 0.3, 0.3], [1.1, 0.2, 0.3], [-0.5, -0.6, -0.7], [-0.3, 2.6, -3.5], [-7.1, -37.7, 85.1], [-0.2, 0.6, -3.9], [-0.2, -0.2, 0.0], [0.1, 0.0, -0.1], [0.1, -0.1, -0.1], [0.1, 0.0, 0.0], [-0.3, 0.2, 0.2]]}